Enthalpies of homolysis (calculated, gas phase, 298.15 K, ±0.03 eV)

COC(=O)c1cnc(C(=O)O)cn1:

| bond | radicals formed | enthalpy of homolysis (eV) |
| --- | --- | --- |
| C-O | [CH3] + [O]C(=O)c1cnc(C(=O)O)cn1 | 3.899 |
| C-O | C[O] + O=[C]c1cnc(C(=O)O)cn1 | 4.419 |
| C-C | CO[C]=O + O=C(O)c1cn[c]cn1 | 4.335 |
| C-C | COC(=O)c1cn[c]cn1 + O=[C]O | 4.353 |
| C-O | COC(=O)c1cnc([C]=O)cn1 + [OH] | 4.858 |
| C-H | [CH2]OC(=O)c1cnc(C(=O)O)cn1 + [H] | 4.319 |
| C-H | COC(=O)c1[c]nc(C(=O)O)cn1 + [H] | 4.809 |
| O-H | COC(=O)c1cnc(C([O])=O)cn1 + [H] | 4.891 |
| C-H | COC(=O)c1cnc(C(=O)O)[c]n1 + [H] | 4.780 |

COC(=O)c1cccc(C(=O)COC(C)=O)c1:

| bond | radicals formed | enthalpy of homolysis (eV) |
| --- | --- | --- |
| C-O | [CH3] + CC(=O)OCC(=O)c1cccc(C([O])=O)c1 | 3.837 |
| C-O | C[O] + CC(=O)OCC(=O)c1cccc([C]=O)c1 | 4.393 |
| C-C | CO[C]=O + CC(=O)OCC(=O)c1c[c]ccc1 | 4.680 |
| C-C | COC(=O)c1c[c]ccc1 + CC(=O)OC[C]=O | 4.283 |
| C-C | COC(=O)c1cccc([C]=O)c1 + [CH2]OC(C)=O | 3.574 |
| C-O | [CH2]C(=O)c1cccc(C(=O)OC)c1 + CC([O])=O | 3.523 |
| C-O | COC(=O)c1cccc(C(=O)C[O])c1 + C[C]=O | 4.370 |
| C-C | COC(=O)c1cccc(C(=O)CO[C]=O)c1 + [CH3] | 4.162 |
| C-H | [CH2]OC(=O)c1cccc(C(=O)COC(C)=O)c1 + [H] | 4.312 |
| C-H | COC(=O)c1[c]ccc(C(=O)COC(C)=O)c1 + [H] | 4.941 |
| C-H | COC(=O)c1c[c]cc(C(=O)COC(C)=O)c1 + [H] | 4.906 |
| C-H | COC(=O)c1cc[c]c(C(=O)COC(C)=O)c1 + [H] | 4.868 |
| C-H | COC(=O)c1cccc(C(=O)[CH]OC(C)=O)c1 + [H] | 3.922 |
| C-H | [CH2]C(=O)OCC(=O)c1cccc(C(=O)OC)c1 + [H] | 4.285 |
| C-H | COC(=O)c1[c]c(C(=O)COC(C)=O)ccc1 + [H] | 4.888 |

C=C(C)C(O)C(=O)Cc1ccc(C(F)(F)F)cc1:

| bond | radicals formed | enthalpy of homolysis (eV) |
| --- | --- | --- |
| C-C | C=[C]C(O)C(=O)Cc1ccc(C(F)(F)F)cc1 + [CH3] | 4.439 |
| C-C | C=[C]C + O=C([CH]O)Cc1ccc(C(F)(F)F)cc1 | 3.507 |
| C-O | C=C(C)[CH]C(=O)Cc1ccc(C(F)(F)F)cc1 + [OH] | 3.505 |
| C-C | C=C(C)[CH]O + O=[C]Cc1ccc(C(F)(F)F)cc1 | 3.007 |
| C-C | C=C(C)C(O)[C]=O + [CH2]c1ccc(C(F)(F)F)cc1 | 3.253 |
| C-C | [CH2]C(=O)C(O)C(=C)C + FC(F)(F)c1cc[c]cc1 | 4.205 |
| C-C | C=C(C)C(O)C(=O)Cc1cc[c]cc1 + F[C](F)F | 4.770 |
| C-F | C=C(C)C(O)C(=O)Cc1ccc([C](F)F)cc1 + [F] | 5.158 |
| C-H | [CH]=C(C)C(O)C(=O)Cc1ccc(C(F)(F)F)cc1 + [H] | 4.868 |
| C-H | [CH2]C(=C)C(O)C(=O)Cc1ccc(C(F)(F)F)cc1 + [H] | 3.873 |
| C-H | C=C(C)[C](O)C(=O)Cc1ccc(C(F)(F)F)cc1 + [H] | 3.267 |
| O-H | C=C(C)C([O])C(=O)Cc1ccc(C(F)(F)F)cc1 + [H] | 4.652 |
| C-H | C=C(C)C(O)C(=O)[CH]c1ccc(C(F)(F)F)cc1 + [H] | 3.740 |
| C-H | C=C(C)C(O)C(=O)Cc1[c]cc(C(F)(F)F)cc1 + [H] | 4.899 |
| C-H | C=C(C)C(O)C(=O)Cc1c[c]c(C(F)(F)F)cc1 + [H] | 4.925 |